Conformers (computed, gas phase, atoms numbered as in the SMILES, hydrogens last, ±0.4 kJ/mol)

CC(=O)c1cccc(Oc2ccccc2)c1:

conformer: shape | relative energy (kJ/mol)
1: C1-C2-C4-C5 178°; C7-C8-O9-C10 147°; C8-O9-C10-C11 139° | 0.0
2: C1-C2-C4-C5 1°; C7-C8-O9-C10 -154°; C8-O9-C10-C11 48° | 0.0
3: C1-C2-C4-C5 178°; C7-C8-O9-C10 -179°; C8-O9-C10-C11 -93° | 0.1
4: C1-C2-C4-C5 179°; C7-C8-O9-C10 -4°; C8-O9-C10-C11 -87° | 1.1
5: C1-C2-C4-C5 2°; C7-C8-O9-C10 23°; C8-O9-C10-C11 -120° | 1.3

C=CCCNC(=O)[C@@H](N)C(C)=O:

1: C1-C2-C3-C4 -106°; C2-C3-C4-N5 63°; C3-C4-N5-C6 82°; C4-N5-C6-O7 8°; N5-C6-C8-N9 -1°; hydrogen bond N5-H···N9 2.09 Å; hydrogen bond N9-H···O12 2.11 Å | 0.0
2: C1-C2-C3-C4 112°; C2-C3-C4-N5 -62°; C3-C4-N5-C6 -136°; C4-N5-C6-O7 -1°; N5-C6-C8-N9 -10°; hydrogen bond N5-H···N9 2.11 Å; hydrogen bond N9-H···O12 2.08 Å | 1.3
3: C1-C2-C3-C4 -119°; C2-C3-C4-N5 -62°; C3-C4-N5-C6 -80°; C4-N5-C6-O7 -3°; N5-C6-C8-N9 -12°; hydrogen bond N5-H···N9 2.11 Å; hydrogen bond N9-H···O12 2.08 Å | 2.4
4: C1-C2-C3-C4 115°; C2-C3-C4-N5 179°; C3-C4-N5-C6 81°; C4-N5-C6-O7 1°; N5-C6-C8-N9 -15°; hydrogen bond N5-H···N9 2.14 Å; hydrogen bond N9-H···O12 2.08 Å | 3.3

C=CC/C=C/OC(C=C)C=C:

1: C1-C2-C3-C4 119°; C2-C3-C4-C5 120°; C4-C5-O6-C7 -7°; C5-O6-C7-C8 -157°; O6-C7-C8-C9 128° | 0.0
2: C1-C2-C3-C4 -8°; C2-C3-C4-C5 117°; C4-C5-O6-C7 -6°; C5-O6-C7-C8 80°; O6-C7-C8-C9 9° | 0.7
3: C1-C2-C3-C4 9°; C2-C3-C4-C5 -113°; C4-C5-O6-C7 -8°; C5-O6-C7-C8 -156°; O6-C7-C8-C9 2° | 1.9
4: C1-C2-C3-C4 -118°; C2-C3-C4-C5 -116°; C4-C5-O6-C7 -7°; C5-O6-C7-C8 -155°; O6-C7-C8-C9 -118° | 2.1
5: C1-C2-C3-C4 118°; C2-C3-C4-C5 120°; C4-C5-O6-C7 -8°; C5-O6-C7-C8 82°; O6-C7-C8-C9 8° | 2.2

OCC(CO)CC1CCC1:

1: H11-O1-C2-C3 49°; O1-C2-C3-C4 -74°; C2-C3-C4-O5 57°; C3-C4-O5-H17 -175°; C2-C3-C6-C7 -74°; hydrogen bond O1-H···O5 1.98 Å | 0.0
2: H11-O1-C2-C3 71°; O1-C2-C3-C4 62°; C2-C3-C4-O5 -71°; C3-C4-O5-H17 52°; C2-C3-C6-C7 -170°; hydrogen bond O5-H···O1 2.06 Å | 0.8
3: H11-O1-C2-C3 -177°; O1-C2-C3-C4 61°; C2-C3-C4-O5 -75°; C3-C4-O5-H17 49°; C2-C3-C6-C7 -171°; hydrogen bond O5-H···O1 2.01 Å | 1.0
4: H11-O1-C2-C3 51°; O1-C2-C3-C4 -75°; C2-C3-C4-O5 54°; C3-C4-O5-H17 -179°; C2-C3-C6-C7 -178°; hydrogen bond O1-H···O5 1.97 Å | 2.4
5: H11-O1-C2-C3 70°; O1-C2-C3-C4 59°; C2-C3-C4-O5 -68°; C3-C4-O5-H17 52°; C2-C3-C6-C7 164°; hydrogen bond O5-H···O1 2.01 Å | 4.1

C[Si](C)(C)Sc1cccc(OC(=O)[C@@]2(CO)CCCSC2)c1Br:

1: C1-Si2-S5-C6 -66°; Si2-S5-C6-C7 87°; C9-C10-O11-C12 -102°; C10-O11-C12-O13 3°; O11-C12-C14-C15 178°; C12 on C14 equatorial; C15 on C14 axial; hydrogen bond O16-H···O13 2.15 Å | 0.0
2: C1-Si2-S5-C6 -178°; Si2-S5-C6-C7 -87°; C9-C10-O11-C12 101°; C10-O11-C12-O13 -2°; O11-C12-C14-C15 170°; C12 on C14 equatorial; C15 on C14 axial; hydrogen bond O16-H···O13 2.11 Å | 0.4
3: C1-Si2-S5-C6 -64°; Si2-S5-C6-C7 87°; C9-C10-O11-C12 -102°; C10-O11-C12-O13 2°; O11-C12-C14-C15 -54°; C12 on C14 equatorial; C15 on C14 axial | 6.0
4: C1-Si2-S5-C6 60°; Si2-S5-C6-C7 85°; C9-C10-O11-C12 96°; C10-O11-C12-O13 1°; O11-C12-C14-C15 -31°; C12 on C14 equatorial; C15 on C14 axial | 6.9
5: C1-Si2-S5-C6 61°; Si2-S5-C6-C7 -85°; C9-C10-O11-C12 -93°; C10-O11-C12-O13 -3°; O11-C12-C14-C15 -53°; C12 on C14 equatorial; C15 on C14 axial | 8.1

COCNC(=O)CC(C)C:

1: C1-O2-C3-N4 -73°; O2-C3-N4-C5 99°; C3-N4-C5-O6 2°; N4-C5-C7-C8 98°; C5-C7-C8-C9 61° | 0.0
2: C1-O2-C3-N4 -175°; O2-C3-N4-C5 87°; C3-N4-C5-O6 11°; N4-C5-C7-C8 122°; C5-C7-C8-C9 -63° | 1.9
3: C1-O2-C3-N4 -175°; O2-C3-N4-C5 90°; C3-N4-C5-O6 12°; N4-C5-C7-C8 -138°; C5-C7-C8-C9 64° | 2.5
4: C1-O2-C3-N4 -65°; O2-C3-N4-C5 -69°; C3-N4-C5-O6 168°; N4-C5-C7-C8 -81°; C5-C7-C8-C9 -63° | 7.0
5: C1-O2-C3-N4 180°; O2-C3-N4-C5 72°; C3-N4-C5-O6 -163°; N4-C5-C7-C8 172°; C5-C7-C8-C9 -70° | 8.6